A distorted molecule: calculated positions (Å) and forces (eV/Å, ±0.009); atoms in the order of the SMILES, hydrogens last

C[Si](C)(C)/N=C/C=C\CC#N

Energy above the relaxed shape: 1.133 eV

C1: at (2.754, 1.001, -0.590); force (-0.004, -0.031, 0.045)
Si2: at (1.449, 0.366, 0.586); force (-0.943, -0.172, -0.959)
C3: at (1.029, 1.668, 1.847); force (-0.161, -0.083, -0.092)
C4: at (2.027, -1.199, 1.408); force (-0.159, -0.050, -0.059)
N5: at (-0.068, -0.016, -0.385); force (3.523, -1.332, 16.804)
C6: at (-0.225, 0.098, -1.490); force (-1.703, 1.577, -14.270)
C7: at (-1.479, -0.237, -2.175); force (-0.684, -0.121, -0.626)
C8: at (-2.612, -0.653, -1.589); force (0.172, 0.067, -0.177)
C9: at (-2.798, -0.857, -0.110); force (0.031, -0.013, 0.070)
C10: at (-4.181, -1.201, 0.221); force (0.026, 0.013, 0.010)
N11: at (-5.278, -1.470, 0.468); force (-0.012, -0.006, 0.001)
H12: at (2.432, 1.906, -1.106); force (-0.006, 0.000, -0.004)
H13: at (3.664, 1.243, -0.038); force (0.003, 0.006, 0.002)
H14: at (3.018, 0.257, -1.344); force (-0.015, 0.010, 0.003)
H15: at (0.242, 1.318, 2.515); force (-0.016, 0.018, 0.027)
H16: at (1.900, 1.917, 2.455); force (0.013, -0.042, -0.039)
H17: at (0.681, 2.583, 1.367); force (-0.004, 0.011, 0.001)
H18: at (2.223, -1.979, 0.672); force (0.002, 0.005, 0.009)
H19: at (2.946, -1.029, 1.972); force (-0.044, 0.052, -0.037)
H20: at (1.273, -1.573, 2.101); force (0.008, -0.021, 0.008)
H21: at (0.563, 0.474, -2.156); force (0.115, 0.147, -0.679)
H22: at (-1.477, -0.125, -3.252); force (-0.069, -0.021, -0.066)
H23: at (-3.467, -0.865, -2.219); force (-0.001, -0.001, 0.019)
H24: at (-2.502, 0.034, 0.441); force (-0.040, -0.002, 0.005)
H25: at (-2.137, -1.646, 0.251); force (-0.035, -0.010, 0.006)